Proton affinities, computed (gas phase, 298.15 K, machine-learned potential, ±0.6 kcal/mol)

CC(=O)NC1CCN(Cl)C(=O)C1

ion formed: atom; proton affinity (kcal/mol)
CC(=O)NC1CCN(Cl)C(=[OH+])C1: O; 217.0
CC(=[OH+])NC1CCN(Cl)C(=O)C1: O; 209.2

CC(O)(C#N)CCl

CC(O)(C#[NH+])CCl: N; 186.9
CC([OH2+])(C#N)CCl: O; 173.1

C#Cc1cc(C(=O)O)ccc1C(N)=O

C#Cc1cc(C(=O)O)ccc1C(N)=[OH+]: O; 213.3
C#Cc1cc(C(O)=[OH+])ccc1C(N)=O: O; 193.7

COC(=O)N1CC(C(C)=O)C(C#N)(C(=O)OC)C1

COC(=O)C1(C#N)CN(C(=[OH+])OC)CC1C(C)=O: O; 209.4
COC(=O)N1CC(C(C)=[OH+])C(C#N)(C(=O)OC)C1: O; 204.6
COC(=O)N1CC(C(C)=O)C(C#[NH+])(C(=O)OC)C1: N; 197.5
COC(=O)C1(C#N)CN(C(=O)[OH+]C)CC1C(C)=O: O; 191.6